# Enthalpies of isomers, computed (isolated molecules, 298.15 K, machine-learned potential, ±0.2 kcal/mol)

## C6H13BO2

| isomer | enthalpy above the lowest of these (kcal/mol) |
| --- | --- |
| C[C@H]1CC[C@H](B(O)O)C1 | 0.4 |
| C[C@H]1CC[C@@H](B(O)O)C1 | 0.0 |

## C11H26BN3O6S2

| isomer | enthalpy above the lowest of these (kcal/mol) |
| --- | --- |
| CC(C)(C)[C@H]1CCCN[C@@](B(O)O)(S(N)(=O)=O)[C@@]1(C)S(N)(=O)=O | 4.9 |
| CC(C)(C)[C@H]1CCCN[C@](B(O)O)(S(N)(=O)=O)[C@@]1(C)S(N)(=O)=O | 0.0 |
| CC(C)(C)[C@H]1CCCN[C@](B(O)O)(S(N)(=O)=O)[C@]1(C)S(N)(=O)=O | 6.4 |

## C9H15NO

| isomer | enthalpy above the lowest of these (kcal/mol) |
| --- | --- |
| CC(C)(C)[C@H](C#N)C[C@H]1CO1 | 0.9 |
| CC(C)(C)[C@H](C#N)C[C@@H]1CO1 | 0.0 |